# Calculated bond lengths and angles (isolated molecules, atoms numbered as in the SMILES, hydrogens last)

## CN(C)COC(=O)Cc1cccs1

| bond | length (Å) |
| --- | --- |
| C1-N2 | 1.454 |
| N2-C3 | 1.454 |
| N2-C4 | 1.411 |
| C4-O5 | 1.471 |
| O5-C6 | 1.340 |
| C6=O7 | 1.205 |
| C6-C8 | 1.514 |
| C8-C9 | 1.501 |
| C9:C10 | 1.368 |
| C10:C11 | 1.422 |
| C11:C12 | 1.366 |
| C12:S13 | 1.712 |
| S13:C9 | 1.718 |
| C1-H14 | 1.087 |
| C1-H15 | 1.089 |
| C1-H16 | 1.099 |
| C3-H17 | 1.089 |
| C3-H18 | 1.089 |
| C3-H19 | 1.096 |
| C4-H20 | 1.085 |
| C4-H21 | 1.086 |
| C8-H22 | 1.089 |
| C8-H23 | 1.087 |
| C10-H24 | 1.080 |
| C11-H25 | 1.079 |
| C12-H26 | 1.077 |

| angle | value (degrees) |
| --- | --- |
| C1-N2-C3 | 111.7 |
| C1-N2-C4 | 113.8 |
| C3-N2-C4 | 113.8 |
| N2-C4-O5 | 112.9 |
| C4-O5-C6 | 116.7 |
| O5-C6-O7 | 125.2 |
| O5-C6-C8 | 110.7 |
| O7-C6-C8 | 124.1 |
| C6-C8-C9 | 109.5 |
| C8-C9-C10 | 127.3 |
| C8-C9-S13 | 121.7 |
| C10-C9-S13 | 110.9 |
| C9-C10-C11 | 112.9 |
| C10-C11-C12 | 112.4 |

## COC(=O)CC(=O)OCC(C)C

| bond | length (Å) |
| --- | --- |
| C1-O2 | 1.434 |
| O2-C3 | 1.339 |
| C3=O4 | 1.203 |
| C3-C5 | 1.510 |
| C5-C6 | 1.506 |
| C6=O7 | 1.203 |
| C6-O8 | 1.338 |
| O8-C9 | 1.441 |
| C9-C10 | 1.517 |
| C10-C11 | 1.523 |
| C10-C12 | 1.522 |
| C1-H13 | 1.086 |
| C1-H14 | 1.083 |
| C1-H15 | 1.086 |
| C5-H16 | 1.088 |
| C5-H17 | 1.087 |
| C9-H18 | 1.088 |
| C9-H19 | 1.089 |
| C10-H20 | 1.092 |
| C11-H21 | 1.089 |
| C11-H22 | 1.092 |
| C11-H23 | 1.090 |
| C12-H24 | 1.088 |
| C12-H25 | 1.092 |
| C12-H26 | 1.090 |

| angle | value (degrees) |
| --- | --- |
| C1-O2-C3 | 114.4 |
| O2-C3-O4 | 124.1 |
| O2-C3-C5 | 110.4 |
| O4-C3-C5 | 125.4 |
| C3-C5-C6 | 110.5 |
| C5-C6-O7 | 124.4 |
| C5-C6-O8 | 110.5 |
| O7-C6-O8 | 125.1 |
| C6-O8-C9 | 115.6 |
| O8-C9-C10 | 111.8 |
| C9-C10-C11 | 108.6 |
| C9-C10-C12 | 111.2 |
| C11-C10-C12 | 111.4 |